# Reaction thermochemistry (calculated, isolated molecules, 298.15 K, from a machine-learned potential, ±0.03 eV)

reaction: ΔH (eV); Gibbs energy of reaction (eV)
O=Cc1ccccc1 + CN → CN=Cc1ccccc1 + O: -0.224; -0.171
O=Cc1ccccc1 + OO → O=C(O)c1ccccc1 + O: -3.781; -3.723